Heats of reaction, calculated (isolated molecules, 298.15 K, from a machine-learned potential, ±0.04 eV)

reaction: reaction enthalpy (eV) | ΔG (eV)
COC(=O)c1cc(NC(C)=O)nc(NC(C)=O)n1 + ClCl -> COC(=O)c1nc(NC(C)=O)nc(NC(C)=O)c1Cl + Cl: -0.893 | -0.844
COC(=O)c1cc(NC(C)=O)nc(NC(C)=O)n1 + O -> CC(=O)O + COC(=O)c1cc(N)nc(NC(C)=O)n1: -0.074 | -0.141
COC(=O)c1cc(NC(C)=O)nc(NC(C)=O)n1 + O[N+](=O)[O-] -> COC(=O)c1nc(NC(C)=O)nc(NC(C)=O)c1[N+](=O)[O-] + O: -0.816 | -0.726